**Computed electron affinities of radicals (isolated molecules, 298.15 K, machine-learned potential, ±0.5 kcal/mol)**

{"radical": "CSCC([CH]C=O)C(F)(F)F", "anion": "CSCC([CH-]C=O)C(F)(F)F", "electron_affinity_kcal_per_mol": 56.0}
{"radical": "CSCC([CH]C=O)c1ccc(Cl)cc1", "anion": "CSCC([CH-]C=O)c1ccc(Cl)cc1", "electron_affinity_kcal_per_mol": 53.5}
{"radical": "C[Si](C)(C)C([CH]C=O)CCCO", "anion": "C[Si](C)(C)C([CH-]C=O)CCCO", "electron_affinity_kcal_per_mol": 53.8}
{"radical": "C[Si](C)(C)C(CC=O)CCC[O]", "anion": "C[Si](C)(C)C(CC=O)CCC[O-]", "electron_affinity_kcal_per_mol": 52.1}
{"radical": "C[Si](C)(C)C[C](CC=O)C(=O)O", "anion": "C[Si](C)(C)C[C-](CC=O)C(=O)O", "electron_affinity_kcal_per_mol": 45.7}
{"radical": "C[Si](C)(C)CC([CH]C=O)C(=O)O", "anion": "C[Si](C)(C)CC([CH-]C=O)C(=O)O", "electron_affinity_kcal_per_mol": 69.0}
{"radical": "C[Si](C)(C)CC(CC=O)C([O])=O", "anion": "C[Si](C)(C)CC(CC=O)C(=O)[O-]", "electron_affinity_kcal_per_mol": 86.1}
{"radical": "C[Si](C)(C)CC[CH]C=O", "anion": "C[Si](C)(C)CC[CH-]C=O", "electron_affinity_kcal_per_mol": 45.3}
{"radical": "Cc1ccc(C(C)[CH]C=O)cc1", "anion": "Cc1ccc(C(C)[CH-]C=O)cc1", "electron_affinity_kcal_per_mol": 45.6}
{"radical": "N#C[C](CC=O)Cc1ccccc1", "anion": "N#C[C-](CC=O)Cc1ccccc1", "electron_affinity_kcal_per_mol": 45.4}
{"radical": "N#CC([CH]C=O)Cc1ccccc1", "anion": "N#CC([CH-]C=O)Cc1ccccc1", "electron_affinity_kcal_per_mol": 59.6}
{"radical": "N#CC([CH]C=O)CCl", "anion": "N#CC([CH-]C=O)CCl", "electron_affinity_kcal_per_mol": 65.3}